Computed forces (±0.009 eV/Å), one bond to hydrogen stretched or pressed. Atoms in the order of the SMILES, hydrogens last

molecule	bond	relaxed length (Å)	length (Å)	force on H, away from its neighbour (eV/Å)	energy above the relaxed shape (eV)
C=CCc1cccnc1[S@](C)=O	C5–H18	1.082	1.408	-4.712	1.036